Proton affinities, calculated (gas phase, 298.15 K, ±2 kJ/mol):

C#CCC(=O)OCC=O:

ion formed: atom | proton affinity (kJ/mol)
C#CCC(=[OH+])OCC=O: O | 830.9
C#CCC(=O)[OH+]CC=O: O | 762.7

CNC(C)c1conn1:

C[NH2+]C(C)c1conn1: N | 927.0
CNC(C)c1con[nH+]1: N | 853.8
CNC(C)c1co[nH+]n1: N | 808.6

N#CC(N)C(=O)NCN:

N#CC(N)C(=O)NC[NH3+]: N | 904.2
N#CC(N)C(=[OH+])NCN: O | 896.1
N#CC([NH3+])C(=O)NCN: N | 880.0
[NH+]#CC(N)C(=O)NCN: N | 805.1

C#CC=CCC(=O)O:

C#CC=CCC(O)=[OH+]: O | 829.0

C1CC2CCNCC2C1:

C1CC2CC[NH2+]CC2C1: N | 960.7

CSc1ncc(C(=O)O)cn1:

CSc1ncc(C(=O)O)c[nH+]1: N | 897.3
CSc1ncc(C(O)=[OH+])cn1: O | 809.8
C[SH+]c1ncc(C(=O)O)cn1: S | 799.9

C#Cc1ccc(C(C)CP(C)C)c(OCBr)n1:

C#Cc1ccc(C(C)C[PH+](C)C)c(OCBr)n1: P | 983.8
C#Cc1ccc(C(C)CP(C)C)c(OCBr)[nH+]1: N | 939.0

CC(C)(C)c1ccnc(C(F)(F)F)c1:

CC(C)(C)c1cc[nH+]c(C(F)(F)F)c1: N | 918.8

O=C(O)c1nc(CO)cs1:

O=C(O)c1[nH+]c(CO)cs1: N | 908.7
OCc1csc(C(O)=[OH+])n1: O | 836.9
O=C([OH2+])c1nc(CO)cs1: O | 751.7

C=CC(N)C(=O)NCS:

C=CC([NH3+])C(=O)NCS: N | 924.5
C=CC(N)C(=[OH+])NCS: O | 914.6

CSCC(CCS(C)(=O)=O)C(C)(C)C:

C[SH+]CC(CCS(C)(=O)=O)C(C)(C)C: S | 900.7